## Computed vibrations of OCc1cc(Br)on1, C4H4BrNO2 (gas phase, harmonic)

Harmonic vibrations (cm^-1): 54, 104, 178, 244, 315, 344, 383, 460, 637, 658, 760, 814, 917, 969, 972, 1008, 1085, 1101, 1206, 1244, 1371, 1415, 1473, 1490, 1508, 1607, 3058, 3120, 3293, 3836
Zero-point energy: 50.9 kcal/mol
Entropy at 298.15 K (vibrations below 60 cm^-1 counted as 60): 373.8 J/(mol K)
Rotational constants (GHz): 4.775, 0.599, 0.547